# Enthalpies of isomers (computed, isolated molecules, 298.15 K)

## C13H14F3N3O3S (±1 kcal/mol)

| isomer | ΔH relative to the lowest isomer listed (kcal/mol) |
| --- | --- |
| C[C@](C/C=N/O)(C(N)=O)c1cc(C(N)=O)cc(C(F)(F)F)c1S | 0.0 |
| CN(C)c1occ(NNC(F)(F)F)c1S(=O)(=O)c1ccccc1 | 45.2 |

## C11H21N4O2P (±0.3 kcal/mol)

| isomer | ΔH relative to the lowest isomer listed (kcal/mol) |
| --- | --- |
| COC[P@](C)N1CCCC[C@H]1[C@@H](O)n1cnnc1 | 0.0 |
| COC[P@](C)N1CCCC[C@@H]1[C@H](O)n1cnnc1 | 0.4 |
| COC[P@](C)N1CCCC[C@H]1[C@H](O)n1cnnc1 | 1.5 |